# Bird cut from silicon, H40Si37, heated, 1.5 ps at each temperature, computed

| temperature (K) | bonds left from before heating | pieces | outcome |
| --- | --- | --- | --- |
| 300 | 100% | 1 | holds its shape |
| 700 | 100% | 1 | holds its shape |
| 1100 | 100% | 1 | holds its shape |
| 1600 | 100% | 1 | holds its shape |
| 2200 | 100% | 1 | holds its shape |

# Ladder cut from gold, Au28

Root-mean-square spreads of the atoms along three axes (Å): as cut 3.8 × 3.4 × 1.0, relaxed 3.1 × 2.2 × 1.4

Energy released: 16.2 eV, error not measured

As cut (Å):
Au (-4.05, -0.03, -0.02); Au (-4.07, 0.02, 4.05); Au (-4.03, 0.02, 8.10); Au (-4.03, 2.01, 2.04); Au (-4.10, 2.00, 6.05); Au (-4.06, 2.05, 10.08); Au (-2.03, -0.02, 2.03); Au (-2.04, 0.01, 6.03); Au (-2.02, 2.00, 8.11); Au (0.04, -0.01, 8.06); Au (-0.03, 2.03, 2.00); Au (-0.03, 2.01, 6.09); Au (2.02, -0.02, 2.04); Au (2.00, 0.02, 6.07); Au (2.03, 2.05, 8.09); Au (4.04, -0.01, -0.01); Au (4.05, -0.01, 4.06); Au (4.01, -0.00, 8.10); Au (4.03, 2.04, -2.00); Au (4.05, 2.02, 2.02); Au (4.09, 2.08, 6.08); Au (4.06, 1.99, 10.14); Au (6.08, 0.00, 2.03); Au (6.07, -0.00, 6.07); Au (6.06, 0.02, 10.08); Au (6.08, 2.05, -0.01); Au (6.08, 2.04, 4.06); Au (6.03, 2.07, 8.09)

Relaxed (Å):
Au (-3.16, 0.33, 0.89); Au (-3.21, 0.12, 3.54); Au (-2.84, 0.90, 6.03); Au (-2.46, 2.50, 2.29); Au (-1.74, 3.17, 4.76); Au (-3.31, 3.41, 6.92); Au (-0.77, 0.25, 2.13); Au (-0.97, -0.61, 4.83); Au (-0.89, 2.46, 7.35); Au (-0.82, -0.29, 7.54); Au (0.10, 2.90, 2.86); Au (0.75, 1.72, 5.25); Au (1.30, -0.93, 3.42); Au (1.40, -1.01, 6.14); Au (1.42, 1.19, 7.91); Au (3.56, -0.97, 1.99); Au (3.70, -1.09, 4.74); Au (3.71, -0.36, 7.33); Au (1.74, 1.11, 1.65); Au (2.67, 2.81, 3.65); Au (3.12, 2.61, 6.28); Au (3.81, 1.86, 8.87); Au (5.80, -0.20, 3.28); Au (6.05, -0.07, 5.91); Au (6.05, 0.27, 8.61); Au (4.38, 1.68, 1.90); Au (5.20, 2.23, 4.44); Au (5.73, 2.45, 7.01)

# Mushroom cut from germanium, Ge23H28, heated, 1.5 ps at each temperature

temperature (K)	bonds left from before heating	pieces	outcome
300	100%	1	holds its shape
700	100%	1	holds its shape
1100	100%	1	holds its shape
1600	100%	1	holds its shape
2200	95%	1	holds its shape

# Snowman cut from gallium nitride, Ga14N14, heated, 1.5 ps at each temperature

temperature (K): 300, 700, 1100, 1600, 2200
bonds left from before heating: 100%, 100%, 90%, 71%, 71%
pieces: 1, 1, 1, 2, 2
outcome: bends but holds, bends but holds, bends but holds, loses a piece, loses a piece

Pieces at the end of 1600 K: Ga14N12 and N2 (nitrogen)

Relaxed (Å):
Ga -1.51 0.53 2.40
Ga -2.01 -0.82 6.08
Ga -0.83 2.15 0.16
N -1.36 -1.35 2.08
N -0.52 -1.40 5.05
N -1.57 -1.99 7.59
N -2.00 0.85 0.57
N -0.45 1.50 3.56
N -2.25 0.76 7.06
N 0.62 3.04 0.65
Ga 0.03 -1.68 3.24
Ga 0.09 -2.16 6.73
Ga -1.16 -0.90 0.26
Ga 0.73 0.37 4.67
Ga -1.43 -0.36 8.54
Ga 0.78 2.47 2.52
Ga -0.54 1.57 7.12
N -0.06 -1.33 -1.12
N 1.69 -0.86 3.50
N 1.78 -1.77 7.45
N 2.60 2.05 2.43
N 1.11 1.23 6.28
N 0.03 0.77 8.85
Ga 1.46 -0.71 -0.50
Ga 2.51 0.17 2.22
Ga 1.41 0.06 7.75
Ga 2.51 2.21 0.47
N 2.74 0.20 0.33